Calculated positions (Å) and forces (eV/Å, ±0.009), distorted molecules. Atoms in the order of the SMILES, hydrogens last

CC(=O)C[C@@H]1CC[C@@H]1[S@](C)=O

Energy above the relaxed shape: 0.364 eV

25
positions, forces
C -2.931 -1.611 -0.241 0.037 -0.034 0.035
C -1.592 -1.324 -0.857 -0.022 0.002 -0.021
O -1.471 -0.945 -2.004 0.002 -0.008 0.015
C -0.385 -1.524 0.033 0.006 0.013 0.011
C 0.887 -0.922 -0.534 0.006 -0.013 0.001
C 2.056 -0.983 0.481 0.039 0.013 -0.042
C 1.756 0.479 0.882 3.929 -0.259 -4.632
C 1.006 0.628 -0.455 0.030 -0.005 -0.107
S -0.484 1.643 -0.507 0.014 0.001 0.011
C 0.326 3.159 0.015 0.010 0.009 0.012
O -1.338 1.222 0.641 0.013 -0.008 -0.004
H -3.137 -0.819 0.479 -0.004 0.017 0.004
H -3.701 -1.624 -1.005 -0.015 0.000 -0.018
H -2.914 -2.558 0.300 -0.001 0.025 -0.018
H -0.243 -2.604 0.154 0.001 0.000 -0.007
H -0.617 -1.124 1.021 -0.004 -0.001 0.001
H 1.076 -1.332 -1.522 -0.001 -0.001 -0.006
H 1.981 -1.737 1.264 -0.004 0.019 -0.004
H 3.019 -1.073 -0.016 -0.002 -0.013 -0.007
H 1.141 0.528 1.616 -4.058 0.282 4.882
H 2.598 1.144 1.063 0.044 -0.028 -0.086
H 1.648 1.000 -1.255 -0.011 -0.006 -0.008
H -0.450 3.917 0.093 0.000 -0.004 -0.003
H 0.789 2.998 0.987 -0.008 0.005 -0.007
H 1.063 3.454 -0.730 -0.002 -0.001 -0.004

Bond to hydrogen, length, relaxed length, force on H away from its neighbour:
C1–H12 1.090 1.090 0.016
C1–H13 1.085 1.085 0.023
C1–H14 1.091 1.091 -0.031
C4–H15 1.096 1.096 -0.001
C4–H16 1.091 1.091 0.001
C5–H17 1.086 1.086 0.006
C6–H18 1.090 1.090 -0.016
C6–H19 1.087 1.087 0.003
C7–H20 0.959 1.090 6.354
C7–H21 1.088 1.088 0.003
C8–H22 1.091 1.091 -0.003
C10–H23 1.088 1.088 -0.003
C10–H24 1.089 1.089 -0.010
C10–H25 1.089 1.089 0.001

C=C[C@@H](S/C=C/N(C)C)c1ccccc1

Energy above the relaxed shape: 0.525 eV

32
positions, forces
C -2.632 2.968 -2.102 -0.428 -0.094 -0.260
C -1.881 2.739 -1.041 1.148 -0.248 0.976
C -1.158 1.414 -0.777 -0.335 1.030 -0.250
S 0.625 1.706 -1.139 -0.009 -0.507 0.366
C 1.298 0.193 -0.522 0.560 -1.040 -2.920
C 1.742 -0.760 -1.436 -0.546 1.231 2.422
N 2.258 -1.985 -1.123 -0.407 -0.200 1.414
C 2.456 -2.313 0.303 -2.968 2.487 -1.038
C 3.254 -2.516 -1.990 -0.862 -0.042 -1.510
C -1.356 0.900 0.611 -0.420 0.487 0.414
C -1.957 -0.343 0.832 0.335 -0.362 -1.356
C -2.130 -0.848 2.087 -0.577 -0.514 1.486
C -1.761 -0.058 3.210 -0.977 -2.143 -0.265
C -1.216 1.157 3.031 1.299 2.583 -0.578
C -1.029 1.666 1.713 0.532 0.109 1.225
H -2.815 2.172 -2.808 -0.088 0.044 -0.170
H -3.116 3.923 -2.253 0.045 -0.023 -0.091
H -1.659 3.549 -0.330 -0.195 -0.416 -0.257
H -1.530 0.673 -1.466 -0.045 -0.250 -0.391
H 1.355 -0.002 0.506 0.002 0.069 1.248
H 1.686 -0.565 -2.472 -0.057 0.296 -1.011
H 3.184 -1.665 0.715 0.929 0.642 0.689
H 2.720 -3.296 0.377 0.773 -2.531 0.249
H 1.473 -2.145 0.841 1.142 -0.235 -0.537
H 4.226 -2.107 -1.810 0.802 0.382 0.051
H 2.923 -2.280 -3.028 0.563 -0.264 0.613
H 3.299 -3.587 -1.883 0.046 -0.424 -0.002
H -2.211 -0.936 -0.049 -0.040 0.093 0.313
H -2.601 -1.849 2.243 0.518 1.013 -0.162
H -1.942 -0.448 4.195 0.077 -0.090 0.230
H -0.845 1.787 3.876 -0.586 -0.700 -0.730
H -0.540 2.641 1.616 -0.231 -0.387 -0.169

Bond to hydrogen, length, relaxed length, force on H away from its neighbour:
C1–H16 1.080 1.082 0.094
C1–H17 1.081 1.080 -0.028
C2–H18 1.100 1.083 -0.512
C3–H19 1.078 1.092 0.437
C5–H20 1.048 1.082 1.212
C6–H21 1.056 1.083 1.050
C8–H22 1.058 1.098 1.301
C8–H23 1.021 1.088 2.656
C8–H24 1.133 1.087 -1.281
C9–H25 1.070 1.096 0.883
C9–H26 1.115 1.086 -0.794
C9–H27 1.077 1.089 0.423
C11–H28 1.092 1.083 -0.294
C12–H29 1.117 1.081 -1.149
C13–H30 1.075 1.081 0.230
C14–H31 1.117 1.080 -1.141
C15–H32 1.095 1.082 -0.433

O[C@@H](/C=C/Cl)Oc1ccccc1

Energy above the relaxed shape: 0.565 eV

21
positions, forces
O 0.470 0.091 -2.441 -0.021 0.056 -0.049
C 0.795 0.829 -1.293 0.022 0.010 0.008
C 1.028 2.269 -1.636 0.007 -0.014 -0.020
C 0.394 3.273 -1.043 -0.021 0.027 0.015
Cl 0.656 4.917 -1.491 0.008 -0.001 0.002
O -0.211 0.766 -0.315 0.000 0.010 -0.005
C -0.327 -0.396 0.407 0.104 0.043 -0.202
C 0.271 -1.600 0.052 2.058 -0.403 -3.211
C 0.087 -2.713 0.872 0.138 -0.056 -0.176
C -0.691 -2.636 2.018 -0.028 0.079 -0.010
C -1.295 -1.426 2.352 -0.023 0.010 0.039
C -1.114 -0.307 1.553 0.022 -0.074 -0.010
H -0.276 0.526 -2.864 0.009 -0.009 0.000
H 1.708 0.368 -0.910 -0.013 0.019 0.003
H 1.741 2.453 -2.427 0.000 -0.003 0.002
H -0.322 3.139 -0.249 0.001 -0.001 -0.002
H 0.956 -1.706 -1.041 -2.278 0.331 3.615
H 0.552 -3.648 0.596 -0.008 0.000 0.012
H -0.831 -3.506 2.641 0.005 -0.019 0.005
H -1.906 -1.350 3.240 0.011 -0.006 -0.013
H -1.568 0.641 1.801 0.004 0.002 -0.005

Bond to hydrogen, length, relaxed length, force on H away from its neighbour:
O1–H13 0.962 0.962 -0.011
C2–H14 1.092 1.092 -0.018
C3–H15 1.081 1.081 -0.002
C4–H16 1.078 1.078 -0.002
C8–H17 1.294 1.078 -4.286
C9–H18 1.080 1.080 -0.007
C10–H19 1.079 1.079 0.018
C11–H20 1.081 1.081 -0.017
C12–H21 1.080 1.080 -0.001

S=C(NC1CC1)N[C@@H]1CO1

Energy above the relaxed shape: 0.259 eV

20
positions, forces
S -1.149 -1.071 -2.517 -0.151 0.014 -0.130
C -0.755 -0.535 -0.982 -0.178 -1.022 -1.832
N -0.760 -1.401 0.044 0.239 0.346 0.859
C -0.628 -0.988 1.398 0.309 -0.088 0.595
C 0.028 -1.926 2.351 1.255 0.382 -1.537
C 0.752 -0.626 1.952 -1.105 -2.178 -1.239
N -0.353 0.707 -0.772 0.617 0.111 3.170
C -0.266 1.720 -1.704 -1.918 0.550 -2.203
C 0.993 2.200 -2.193 1.008 0.464 -1.095
O 0.236 2.927 -1.222 0.089 0.346 0.728
H -1.124 -2.310 -0.169 -0.073 -0.037 -0.085
H -1.458 -0.439 1.811 -0.221 0.237 -0.029
H -0.340 -1.991 3.330 -0.451 -0.125 1.013
H 0.463 -2.823 1.919 -0.228 0.108 0.191
H 0.798 0.101 2.684 0.192 1.444 1.122
H 1.565 -0.739 1.256 0.143 0.082 0.077
H -0.039 0.964 0.171 -0.201 -0.180 -0.613
H -1.162 1.802 -2.353 0.658 -0.119 0.450
H 1.892 1.730 -1.821 0.108 0.032 0.072
H 1.074 2.699 -3.169 -0.091 -0.366 0.486

Bond to hydrogen, length, relaxed length, force on H away from its neighbour:
N3–H11 1.002 1.005 0.078
C4–H12 1.077 1.084 0.280
C5–H13 1.048 1.078 1.113
C5–H14 1.086 1.079 -0.256
C6–H15 1.033 1.079 1.820
C6–H16 1.076 1.079 0.050
N7–H17 1.027 1.007 -0.670
C8–H18 1.109 1.081 -0.803
C9–H19 1.081 1.082 0.101
C9–H20 1.099 1.080 -0.604

CC#C/C=N/C

Energy above the relaxed shape: 1.972 eV

13
positions, forces
C 0.960 1.938 2.401 0.741 0.702 5.404
C 0.498 0.994 1.426 1.095 2.268 1.669
C 0.042 0.400 0.511 -1.832 -2.565 -3.315
C -0.558 -0.492 -0.536 6.574 4.178 0.959
N 0.163 -0.701 -1.582 -0.800 -1.152 2.161
C -0.449 -1.692 -2.361 -4.542 -1.435 -3.236
H 0.118 2.576 2.952 1.463 -1.552 -1.438
H 1.518 1.387 3.364 -1.677 0.872 -2.312
H 1.772 2.669 2.235 -0.557 -0.466 -1.145
H -1.462 -0.771 -0.255 -4.175 -2.102 0.387
H -1.686 -1.927 -2.058 3.303 0.629 -0.633
H -0.518 -1.255 -3.391 -0.087 -0.553 0.578
H -0.048 -2.723 -2.547 0.493 1.176 0.921

Bond to hydrogen, length, relaxed length, force on H away from its neighbour:
C1–H7 1.191 1.087 -2.530
C1–H8 1.242 1.089 -2.933
C1–H9 1.105 1.087 -0.546
C4–H10 0.987 1.094 4.529
C6–H11 1.295 1.094 -3.417
C6–H12 1.121 1.090 -0.741
C6–H13 1.122 1.088 -1.057

C=CC[C@@H](CP(C)C)N=O

Energy above the relaxed shape: 1.767 eV

24
positions, forces
C 3.854 -1.092 0.780 3.250 -0.558 1.099
C 2.865 -0.763 0.007 0.885 0.488 -1.332
C 1.499 -1.017 0.295 -3.377 1.956 2.485
C 0.644 0.375 0.449 2.292 -0.397 0.407
C -0.801 0.218 0.683 -1.646 0.449 -2.476
P -1.648 -0.396 -0.919 -0.024 0.036 1.556
C -3.357 -0.460 -0.208 -1.917 2.666 -3.281
C -1.720 1.190 -1.721 -0.850 0.150 -5.032
N 1.101 0.994 1.792 1.945 3.840 -2.838
O 1.628 2.153 1.575 -1.651 -3.716 1.159
H 3.707 -1.589 1.714 -0.269 -0.279 0.486
H 4.946 -0.940 0.546 -1.474 0.100 0.006
H 3.132 -0.254 -0.890 -0.181 0.323 -0.748
H 0.929 -1.552 -0.387 -0.594 -0.964 -2.020
H 1.309 -1.604 1.207 0.516 0.408 0.132
H 0.842 1.026 -0.478 0.045 -0.555 1.705
H -1.067 -0.557 1.329 -0.099 -0.987 1.660
H -1.306 1.177 0.944 0.423 -0.685 0.041
H -3.715 0.517 0.292 0.745 -1.482 -0.651
H -3.534 -1.280 0.400 -0.138 -1.507 1.241
H -4.084 -0.600 -1.168 1.548 0.299 2.178
H -2.430 1.119 -2.701 1.311 -0.149 2.164
H -0.801 1.530 -2.239 -0.036 -0.563 0.582
H -2.087 2.043 -1.246 -0.703 1.127 1.477

Bond to hydrogen, length, relaxed length, force on H away from its neighbour:
C1–H11 1.068 1.082 0.592
C1–H12 1.127 1.080 -1.416
C2–H13 1.065 1.084 0.739
C3–H14 1.037 1.093 2.151
C3–H15 1.101 1.093 -0.197
C4–H16 1.150 1.094 -1.681
C5–H17 1.043 1.092 1.786
C5–H18 1.115 1.094 -0.771
C7–H19 1.154 1.091 -1.767
C7–H20 1.036 1.089 1.945
C7–H21 1.212 1.089 -2.688
C8–H22 1.212 1.089 -2.509
C8–H23 1.108 1.089 -0.475
C8–H24 1.043 1.091 1.842